Bond strengths, calculated (gas phase, 298.15 K, ±0.5 kcal/mol)

CCCNC(=O)CC(C)=O

bond: radicals formed | bond dissociation enthalpy (kcal/mol)
- N-H: CCC[N]C(=O)CC(C)=O + hydrogen atom, [H] | 110.3
- C-H: [CH2]CCNC(=O)CC(C)=O + hydrogen atom, [H] | 101.4
- C-H: C[CH]CNC(=O)CC(C)=O + hydrogen atom, [H] | 99.5
- C-N: CCC[NH] + CC(=O)C[C]=O | 99.3
- C-N: [CH2]CC + CC(=O)CC([NH])=O | 98.5
- C-H: [CH2]C(=O)CC(=O)NCCC + hydrogen atom, [H] | 96.2
- C-H: CC[CH]NC(=O)CC(C)=O + hydrogen atom, [H] | 93.2
- C-H: CCCNC(=O)[CH]C(C)=O + hydrogen atom, [H] | 90.9
- C-C: methyl radical, [CH3] + [CH2]CNC(=O)CC(C)=O | 90.8
- C-C: CCCNC(=O)C[C]=O + methyl radical, [CH3] | 86.0
- C-C: CCCN[C]=O + [CH2]C(C)=O | 83.0
- C-C: ethyl radical, [CH2]C + [CH2]NC(=O)CC(C)=O | 82.5
- C-C: [CH2]C(=O)NCCC + acetyl radical, C[C]=O | 81.2

CCCNC(=O)CC(C)C

- N-H: CCC[N]C(=O)CC(C)C + hydrogen atom, [H] | 107.7
- C-H: [CH2]C(C)CC(=O)NCCC + hydrogen atom, [H] | 101.7
- C-H: [CH2]CCNC(=O)CC(C)C + hydrogen atom, [H] | 101.4
- C-H: C[CH]CNC(=O)CC(C)C + hydrogen atom, [H] | 99.3
- C-H: CCCNC(=O)C[C](C)C + hydrogen atom, [H] | 97.1
- C-N: CCC[NH] + CC(C)C[C]=O | 96.8
- C-N: [CH2]CC + CC(C)CC([NH])=O | 96.5
- C-H: CCCNC(=O)[CH]C(C)C + hydrogen atom, [H] | 95.0
- C-H: CC[CH]NC(=O)CC(C)C + hydrogen atom, [H] | 93.9
- C-C: methyl radical, [CH3] + [CH2]CNC(=O)CC(C)C | 90.5
- C-C: C[CH]CC(=O)NCCC + methyl radical, [CH3] | 89.2
- C-C: CCCN[C]=O + [CH2]C(C)C | 88.4
- C-C: [CH2]C(=O)NCCC + isopropyl radical, C[CH]C | 85.2
- C-C: ethyl radical, [CH2]C + [CH2]NC(=O)CC(C)C | 83.0

CCCNC(=O)CC(N)=O

- N-H: CCCNC(=O)CC([NH])=O + hydrogen atom, [H] | 114.5
- N-H: CCC[N]C(=O)CC(N)=O + hydrogen atom, [H] | 109.0
- C-H: [CH2]CCNC(=O)CC(N)=O + hydrogen atom, [H] | 101.5
- C-N: CCCNC(=O)C[C]=O + amino radical, [NH2] | 101.5
- C-N: CCC[NH] + NC(=O)C[C]=O | 99.9
- C-H: C[CH]CNC(=O)CC(N)=O + hydrogen atom, [H] | 99.2
- C-N: [CH2]CC + [NH]C(=O)CC(N)=O | 98.9
- C-H: CC[CH]NC(=O)CC(N)=O + hydrogen atom, [H] | 93.5
- C-H: CCCNC(=O)[CH]C(N)=O + hydrogen atom, [H] | 93.0
- C-C: methyl radical, [CH3] + [CH2]CNC(=O)CC(N)=O | 90.5
- C-C: CCCN[C]=O + [CH2]C(N)=O | 86.9
- C-C: [CH2]C(=O)NCCC + N[C]=O | 86.4
- C-C: ethyl radical, [CH2]C + [CH2]NC(=O)CC(N)=O | 82.8

CCCNC(=O)CCC

- N-H: CCC[N]C(=O)CCC + hydrogen atom, [H] | 107.7
- C-H: [CH2]CCC(=O)NCCC + hydrogen atom, [H] | 101.6
- C-H: [CH2]CCNC(=O)CCC + hydrogen atom, [H] | 101.5
- C-H: C[CH]CNC(=O)CCC + hydrogen atom, [H] | 99.8
- C-H: C[CH]CC(=O)NCCC + hydrogen atom, [H] | 99.3
- C-N: CCC[NH] + CCC[C]=O | 96.6
- C-N: [CH2]CC + CCCC([NH])=O | 96.2
- C-H: CC[CH]C(=O)NCCC + hydrogen atom, [H] | 94.7
- C-H: CC[CH]NC(=O)CCC + hydrogen atom, [H] | 93.9
- C-C: methyl radical, [CH3] + [CH2]CNC(=O)CCC | 90.4
- C-C: [CH2]CC(=O)NCCC + methyl radical, [CH3] | 90.3
- C-C: CCCN[C]=O + [CH2]CC | 87.9
- C-C: [CH2]C(=O)NCCC + ethyl radical, [CH2]C | 85.9
- C-C: ethyl radical, [CH2]C + [CH2]NC(=O)CCC | 82.9

CCCNC(=O)CCCl

- N-H: CCC[N]C(=O)CCCl + hydrogen atom, [H] | 108.2
- C-H: [CH2]CCNC(=O)CCCl + hydrogen atom, [H] | 101.5
- C-H: C[CH]CNC(=O)CCCl + hydrogen atom, [H] | 100.2
- C-H: CCCNC(=O)C[CH]Cl + hydrogen atom, [H] | 98.4
- C-N: CCC[NH] + O=[C]CCCl | 98.2
- C-N: [CH2]CC + [NH]C(=O)CCCl | 97.4
- C-H: CCCNC(=O)[CH]CCl + hydrogen atom, [H] | 95.8
- C-H: CC[CH]NC(=O)CCCl + hydrogen atom, [H] | 94.2
- C-C: methyl radical, [CH3] + [CH2]CNC(=O)CCCl | 90.7
- C-C: CCCN[C]=O + [CH2]CCl | 87.9
- C-C: [CH2]C(=O)NCCC + [CH2]Cl | 85.9
- C-Cl: [CH2]CC(=O)NCCC + chlorine atom, [Cl] | 85.8
- C-C: ethyl radical, [CH2]C + [CH2]NC(=O)CCCl | 83.6

CCCNC(=O)CN(C)C

- N-H: CCC[N]C(=O)CN(C)C + hydrogen atom, [H] | 110.7
- C-H: [CH2]CCNC(=O)CN(C)C + hydrogen atom, [H] | 101.0
- C-N: [CH2]CC + CN(C)CC([NH])=O | 99.9
- C-H: C[CH]CNC(=O)CN(C)C + hydrogen atom, [H] | 99.4
- C-N: CCC[NH] + CN(C)C[C]=O | 98.0
- C-H: [CH2]N(C)CC(=O)NCCC + hydrogen atom, [H] | 94.0
- C-H: CC[CH]NC(=O)CN(C)C + hydrogen atom, [H] | 93.0
- C-C: methyl radical, [CH3] + [CH2]CNC(=O)CN(C)C | 90.4
- C-H: CCCNC(=O)[CH]N(C)C + hydrogen atom, [H] | 89.9
- C-C: ethyl radical, [CH2]C + [CH2]NC(=O)CN(C)C | 82.3
- C-C: CCCN[C]=O + [CH2]N(C)C | 81.4
- C-N: [CH2]C(=O)NCCC + C[N]C | 78.2
- C-N: CCCNC(=O)C[N]C + methyl radical, [CH3] | 78.1